One bond to hydrogen stretched or pressed, calculated positions (Å) and forces (kJ/mol/Å, ±0.9). Atoms in the order of the SMILES, hydrogens last

| molecule | bond | relaxed length (Å) | length (Å) | force on H, away from its neighbour (kJ/mol/Å) | energy above the relaxed shape (kJ/mol) |
| --- | --- | --- | --- | --- | --- |
| C[S@@](=O)[C@H]1NC(=O)[C@@H]1CC#N | N5–H16 | 1.007 | 1.309 | -535.8 | 110.2 |
| CC(C)[C@@H]1C[C@@H]1/C=C/S(C)(=O)=O | C5–H21 | 1.079 | 0.949 | 647.6 | 37.0 |

**C[S@@](=O)[C@H]1NC(=O)[C@@H]1CC#N**

19
positions, forces
C 2.000 0.724 1.254 3.2 -0.4 -1.3
S 0.946 1.858 0.349 -3.4 0.7 2.3
O 1.450 1.920 -1.041 2.0 -0.5 -1.8
C -0.513 0.759 0.309 15.1 5.4 14.5
N -1.613 1.348 -0.434 -229.5 428.1 49.2
C -1.576 0.440 -1.465 -27.1 19.9 -28.2
O -2.219 0.303 -2.465 3.8 -5.2 0.0
C -0.440 -0.341 -0.778 -8.2 14.9 15.9
C -0.816 -1.756 -0.365 -1.7 1.9 -0.2
C 0.177 -2.321 0.548 1.6 -0.6 1.3
N 0.979 -2.706 1.286 -1.2 0.4 -1.3
H 1.577 0.534 2.239 -0.5 0.4 0.7
H 2.108 -0.204 0.696 0.0 0.6 0.3
H 2.964 1.216 1.352 -1.2 -0.9 0.1
H -0.751 0.443 1.327 -0.6 1.1 1.2
H -2.218 2.503 -0.320 250.3 -471.0 -51.3
H 0.488 -0.299 -1.348 -1.8 4.8 -1.5
H -1.787 -1.766 0.132 -0.9 0.1 0.1
H -0.893 -2.387 -1.249 0.0 0.3 0.1

**CC(C)[C@@H]1C[C@@H]1/C=C/S(C)(=O)=O**

28
positions, forces
C 2.237 -2.125 -1.887 0.7 0.9 -0.9
C 1.369 -1.027 -1.284 -2.7 0.2 0.8
C 1.479 0.263 -2.086 -3.5 2.5 -2.0
C 1.763 -0.799 0.155 -4.1 0.6 -2.6
C 1.157 -1.597 1.259 -361.3 175.5 -484.7
C 0.836 -0.117 1.147 -4.0 1.6 -6.3
C -0.506 0.289 0.729 -0.1 -1.3 0.0
C -1.107 1.419 1.109 0.7 0.8 -0.5
S -2.669 1.837 0.446 -1.8 1.4 -1.0
C -3.753 1.758 1.839 1.5 4.4 0.3
O -3.066 0.811 -0.476 0.5 0.6 0.7
O -2.614 3.206 0.022 0.0 -2.0 1.4
H 2.154 -3.051 -1.319 -0.2 -1.5 0.9
H 3.285 -1.822 -1.889 -0.3 -0.4 -0.2
H 1.946 -2.329 -2.918 0.4 0.2 0.4
H 0.329 -1.366 -1.312 2.1 0.9 0.4
H 1.201 0.101 -3.127 0.8 0.3 1.2
H 2.505 0.635 -2.066 2.1 0.4 -0.4
H 0.832 1.040 -1.678 1.2 -1.7 -0.8
H 2.805 -0.529 0.285 0.5 -0.7 1.0
H 1.696 -1.871 1.991 370.5 -183.0 498.6
H 0.363 -2.281 0.994 -3.6 4.5 -7.4
H 1.312 0.534 1.866 0.8 0.1 1.3
H -1.053 -0.359 0.052 0.7 0.6 0.7
H -0.662 2.160 1.759 0.0 -0.7 -0.5
H -3.400 2.450 2.600 -0.9 -1.2 -0.8
H -4.732 2.068 1.477 0.5 -0.7 -0.3
H -3.783 0.739 2.210 -0.4 -2.4 0.5